**Calculated conformers (isolated molecules, atoms numbered as in the SMILES, hydrogens last, machine-learned potential, ±0.1 kcal/mol)**

N[C@@H]1CCCCC[C@H]1[C@@H](O)c1ncccn1:

conformer: shape, ΔE (kcal/mol)
- 1: H17-N1-C2-C3 62°; C7-C8-C9-O10 68°; C8-C9-O10-H32 128°; C8-C9-C11-N12 57°; hydrogen bond O10-H···N16 1.97 Å, 0.00
- 2: H17-N1-C2-C3 58°; C7-C8-C9-O10 -74°; C8-C9-O10-H32 116°; C8-C9-C11-N12 69°; hydrogen bond O10-H···N16 1.97 Å, 0.14
- 3: H17-N1-C2-C3 -68°; C7-C8-C9-O10 59°; C8-C9-O10-H32 119°; C8-C9-C11-N12 -115°; hydrogen bond O10-H···N12 1.99 Å, 0.21
- 4: H17-N1-C2-C3 -55°; C7-C8-C9-O10 176°; C8-C9-O10-H32 86°; C8-C9-C11-N12 97°; hydrogen bond N1-H···O10 2.14 Å; hydrogen bond O10-H···N16 2.11 Å, 0.66
- 5: H17-N1-C2-C3 58°; C7-C8-C9-O10 -74°; C8-C9-O10-H32 115°; C8-C9-C11-N12 69°; hydrogen bond O10-H···N16 1.98 Å, 1.02

N[C@@H]1CCCCC[C@H]1[C@H](O)c1ncccn1:

- 1: H17-N1-C2-C3 -159°; C7-C8-C9-O10 67°; C8-C9-O10-H32 -122°; C8-C9-C11-N12 120°; hydrogen bond O10-H···N12 1.99 Å, 0.00
- 2: H17-N1-C2-C3 -59°; C7-C8-C9-O10 59°; C8-C9-O10-H32 -120°; C8-C9-C11-N12 119°; hydrogen bond O10-H···N12 1.98 Å, 0.42
- 3: H17-N1-C2-C3 -147°; C7-C8-C9-O10 -167°; C8-C9-O10-H32 -36°; C8-C9-C11-N12 -99°; hydrogen bond N1-H···N16 2.21 Å; hydrogen bond O10-H···N1 1.89 Å, 0.62
- 4: H17-N1-C2-C3 70°; C7-C8-C9-O10 65°; C8-C9-O10-H32 -123°; C8-C9-C11-N12 -60°; hydrogen bond O10-H···N16 2.00 Å, 0.67
- 5: H17-N1-C2-C3 -60°; C7-C8-C9-O10 -173°; C8-C9-O10-H32 -33°; C8-C9-C11-N12 -99°; hydrogen bond O10-H···N1 1.86 Å, 0.72

N[C@@H]1CCCCC[C@@H]1NC(=O)n1ccc(O)c1:

- 1: H18-N1-C2-C3 48°; C7-C8-N9-C10 74°; C8-N9-C10-O11 0°; N9-C10-N12-C13 -7°; C14-C15-O16-H35 0°, 0.00
- 2: H18-N1-C2-C3 -173°; C7-C8-N9-C10 71°; C8-N9-C10-O11 -9°; N9-C10-N12-C13 -172°; C14-C15-O16-H35 0°, 0.35
- 3: H18-N1-C2-C3 -54°; C7-C8-N9-C10 69°; C8-N9-C10-O11 -9°; N9-C10-N12-C13 -172°; C14-C15-O16-H35 179°; hydrogen bond N9-H···N1 2.16 Å, 0.47
- 4: H18-N1-C2-C3 -55°; C7-C8-N9-C10 72°; C8-N9-C10-O11 -9°; N9-C10-N12-C13 -172°; C14-C15-O16-H35 180°; hydrogen bond N9-H···N1 2.10 Å, 0.67
- 5: H18-N1-C2-C3 -172°; C7-C8-N9-C10 71°; C8-N9-C10-O11 -9°; N9-C10-N12-C13 8°; C14-C15-O16-H35 -2°; hydrogen bond N9-H···N1 2.16 Å, 1.05

N[C@@H]1CCCCC[C@H]1NC(=O)n1ccc(O)c1:

- 1: H18-N1-C2-C3 61°; C7-C8-N9-C10 -72°; C8-N9-C10-O11 10°; N9-C10-N12-C13 169°; C14-C15-O16-H35 -179°, 0.00
- 2: H18-N1-C2-C3 -52°; C7-C8-N9-C10 -163°; C8-N9-C10-O11 -4°; N9-C10-N12-C13 -168°; C14-C15-O16-H35 -1°, 1.22
- 3: H18-N1-C2-C3 -61°; C7-C8-N9-C10 -154°; C8-N9-C10-O11 8°; N9-C10-N12-C13 168°; C14-C15-O16-H35 3°, 1.41
- 4: H18-N1-C2-C3 -58°; C7-C8-N9-C10 -160°; C8-N9-C10-O11 -3°; N9-C10-N12-C13 12°; C14-C15-O16-H35 179°; hydrogen bond N1-H···O11 2.20 Å, 1.56
- 5: H18-N1-C2-C3 166°; C7-C8-N9-C10 -98°; C8-N9-C10-O11 -7°; N9-C10-N12-C13 12°; C14-C15-O16-H35 178°, 2.20

N[C@@H]1CCCCC[C@@]2(OC(F)(F)F)OCNC[C@@H]12:

- 1: H19-N1-C2-C3 -179°; C7-C8-O9-C10 47°; C8-O9-C10-F11 161°; C7 on C8 equatorial; O9 on C8 axial; C2 on C18 axial, 0.00
- 2: H19-N1-C2-C3 -53°; C7-C8-O9-C10 87°; C8-O9-C10-F11 -48°, 0.85
- 3: H19-N1-C2-C3 53°; C7-C8-O9-C10 84°; C8-O9-C10-F11 -48°, 1.21
- 4: H19-N1-C2-C3 53°; C7-C8-O9-C10 73°; C8-O9-C10-F11 -43°, 3.78
- 5: H19-N1-C2-C3 -180°; C7-C8-O9-C10 52°; C8-O9-C10-F11 155°; C7 on C8 equatorial; O9 on C8 axial; C2 on C18 axial, 3.82

N[C@@H]1CCCCC[C@@]2(OC(F)(F)F)OCNC[C@H]12:

- 1: H19-N1-C2-C3 -63°; C7-C8-O9-C10 46°; C8-O9-C10-F11 165°; C7 on C8 equatorial; O9 on C8 axial; C2 on C18 equatorial; hydrogen bond N1-H···O9 2.25 Å, 0.00
- 2: H19-N1-C2-C3 69°; C7-C8-O9-C10 46°; C8-O9-C10-F11 44°, 1.50
- 3: H19-N1-C2-C3 180°; C7-C8-O9-C10 44°; C8-O9-C10-F11 45°; C7 on C8 equatorial; O9 on C8 axial; C2 on C18 equatorial, 1.96
- 4: H19-N1-C2-C3 -163°; C7-C8-O9-C10 80°; C8-O9-C10-F11 -47°, 3.49
- 5: H19-N1-C2-C3 -66°; C7-C8-O9-C10 41°; C8-O9-C10-F11 167°, 3.71